Geometry and vibrations (calculated, gas phase, Å, at the energy minimum)

C=C[C@H]1CCC[C@H](S[C@H]2O[C@H](F)C[C@@H]2C(C)(C)C)C1, C16H27FOS

Frequencies (harmonic, cm-1): 13, 28, 49, 60, 80, 98, 120, 145, 150, 165, 205, 214, 232, 241, 251, 269, 288, 309, 323, 339, 354, 370, 383, 393, 411, 431, 461, 468, 500, 508, 554, 580, 617, 710, 750, 766, 804, 822, 830, 861, 874, 877, 904, 909, 922, 934, 951, 952, 961, 962, 968, 997, 1003, 1016, 1030, 1037, 1044, 1057, 1069, 1075, 1082, 1115, 1122, 1136, 1159, 1173, 1197, 1202, 1222, 1241, 1252, 1264, 1272, 1295, 1298, 1312, 1317, 1332, 1333, 1340, 1347, 1364, 1378, 1380, 1382, 1383, 1392, 1395, 1404, 1405, 1410, 1437, 1455, 1482, 1484, 1487, 1488, 1493, 1494, 1496, 1511, 1514, 1516, 1520, 1689, 3006, 3015, 3024, 3026, 3029, 3029, 3036, 3040, 3040, 3042, 3053, 3076, 3079, 3085, 3091, 3101, 3102, 3104, 3106, 3110, 3111, 3123, 3126, 3128, 3144, 3153, 3238
Zero-point energy: 11.089 eV
Entropy at 298.15 K (vibrations below 60 cm^-1 counted as 60): 605.3 J/(mol K)
Rotational constants (GHz): 0.583, 0.187, 0.174

46
C=C[C@H]1CCC[C@H](S[C@H]2O[C@H](F)C[C@@H]2C(C)(C)C)C1
C 1.681 1.504 -1.159
C 2.120 -0.685 -2.298
H 4.707 0.491 2.029
H 1.854 -0.255 -3.268
S -0.443 -0.259 -1.553
H 3.885 -1.045 -1.135
C -2.434 2.105 0.675
H 1.534 -0.445 -0.247
H 1.854 -1.743 -2.329
H -2.939 -0.641 -0.844
H -4.131 0.921 1.271
C 3.617 -0.518 -2.052
H -4.329 -2.738 1.780
C -3.465 1.027 0.420
H -3.197 -0.183 2.922
H -1.485 -0.492 2.676
H 5.071 1.056 -1.734
H 3.831 1.434 -2.910
O -1.307 1.753 -0.030
H 1.093 2.013 -0.396
H 4.176 -0.987 -2.863
C -4.198 -1.919 1.072
H -2.537 -1.784 3.246
C -1.812 -2.517 0.780
H 3.379 2.775 -1.007
H 5.270 0.203 0.298
C -1.196 0.318 -0.034
C -2.479 -0.926 2.576
C 3.181 1.704 -0.895
H -2.715 3.116 0.393
C 4.549 0.647 0.972
H 1.415 1.955 -2.119
H 2.831 1.780 1.268
H -4.060 1.309 -0.446
H -1.976 -3.365 1.446
C 4.005 0.955 -1.943
H -0.554 0.025 0.799
H -0.768 -2.217 0.872
C 3.515 1.363 0.534
F -2.140 2.148 2.039
H -4.933 -1.150 1.315
H -1.970 -2.849 -0.247
C -2.769 -1.381 1.146
C -2.630 -0.234 0.121
C 1.318 0.025 -1.212
H -4.419 -2.297 0.073

C=C[C@H]1CCC[C@H]1/N=N/[C@H]1C[C@H]1C, C11H18N2

Frequencies (harmonic, cm-1): 12, 22, 71, 77, 110, 135, 150, 197, 207, 274, 312, 322, 354, 392, 460, 502, 518, 559, 609, 676, 732, 773, 798, 832, 863, 888, 902, 916, 923, 934, 967, 988, 996, 1010, 1024, 1032, 1052, 1058, 1064, 1109, 1122, 1146, 1162, 1197, 1202, 1227, 1228, 1235, 1257, 1274, 1303, 1308, 1322, 1339, 1345, 1358, 1368, 1377, 1406, 1434, 1467, 1488, 1491, 1494, 1503, 1513, 1516, 1591, 1692, 3022, 3042, 3053, 3055, 3061, 3070, 3100, 3109, 3110, 3121, 3135, 3139, 3146, 3153, 3157, 3166, 3233, 3243
Zero-point energy: 7.458 eV
Entropy at 298.15 K (vibrations below 60 cm^-1 counted as 60): 486.4 J/(mol K)
Rotational constants (GHz): 1.278, 0.433, 0.357

31
C=C[C@H]1CCC[C@H]1/N=N/[C@H]1C[C@H]1C
C -0.287 -0.860 3.969
N 0.061 0.021 1.192
H 1.834 1.870 3.386
C -0.855 2.906 -2.178
H -0.504 3.905 -1.962
H 0.805 1.958 -1.329
H -0.849 -2.004 -3.568
C 0.433 -0.385 -2.950
C -0.146 1.831 -1.836
H 1.426 -0.291 -2.506
H -1.699 -2.319 -1.427
H -1.662 -0.228 -0.319
H 0.703 -2.559 -2.970
C -0.080 -1.820 -2.818
H 0.026 1.758 3.131
H -0.100 -2.521 -0.734
H -0.418 -0.724 5.042
H 1.888 -0.555 3.976
C 0.981 -0.191 3.511
C -0.562 0.425 -2.114
N 0.402 -0.258 0.029
H -1.151 -0.440 3.461
C 0.982 1.256 3.138
H -1.525 0.437 -2.634
H -0.264 -1.929 3.762
C 1.174 0.210 2.067
H -1.808 2.812 -2.684
H 2.149 0.087 1.613
C -0.695 -1.899 -1.403
C -0.745 -0.456 -0.863
H 0.487 -0.038 -3.981

C=C[C@H]1CCC[C@H]1/N=N/[C@@H]1C[C@H]1C, C11H18N2

Frequencies (harmonic, cm-1): 24, 54, 66, 76, 100, 114, 152, 201, 222, 276, 290, 323, 335, 392, 458, 479, 507, 529, 643, 686, 710, 799, 800, 854, 857, 895, 901, 910, 922, 933, 972, 987, 1002, 1021, 1031, 1038, 1053, 1057, 1074, 1105, 1120, 1137, 1163, 1192, 1200, 1223, 1225, 1245, 1247, 1287, 1301, 1307, 1324, 1326, 1328, 1342, 1366, 1370, 1413, 1440, 1467, 1488, 1493, 1494, 1500, 1514, 1517, 1593, 1692, 3032, 3036, 3052, 3061, 3068, 3074, 3099, 3109, 3109, 3112, 3126, 3139, 3147, 3148, 3156, 3174, 3234, 3244
Zero-point energy: 7.456 eV
Entropy at 298.15 K (vibrations below 60 cm^-1 counted as 60): 490.0 J/(mol K)
Rotational constants (GHz): 1.230, 0.429, 0.354

31
C=C[C@H]1CCC[C@H]1/N=N/[C@@H]1C[C@H]1C
C -1.090 0.336 -2.703
H 1.732 -0.860 2.809
H -2.800 1.186 -1.661
C 0.711 -1.118 3.051
H 1.007 -2.767 4.397
H 0.356 0.954 3.761
H -1.211 -0.976 1.905
H 1.003 1.834 -0.488
C -0.114 -0.006 3.613
H 0.704 -1.439 -1.352
C -0.313 -0.437 2.182
C 0.465 -2.538 3.480
H 2.752 -0.185 -3.255
H -1.511 2.763 -0.418
H 2.834 -1.845 -2.447
C 1.132 -0.683 -2.003
N 0.212 0.453 1.195
C 0.334 0.568 -2.168
C 2.300 -0.918 -2.599
C -1.928 1.536 -2.208
H -0.528 3.161 -1.824
N -0.449 0.455 0.143
H -1.480 -0.593 -2.287
H -2.287 2.151 -3.032
C 0.098 1.359 -0.870
H -0.595 -2.704 3.670
H 0.783 -3.242 2.712
H 0.870 1.241 -2.843
H -1.090 0.233 -3.787
C -0.998 2.340 -1.281
H -0.901 -0.259 4.307

C=C[C@H]1CCC[C@H]1/N=N/[C@@H]1C[C@@H]1C, C11H18N2

Frequencies (harmonic, cm-1): 19, 57, 69, 84, 96, 108, 160, 193, 206, 280, 299, 330, 348, 393, 470, 483, 509, 570, 646, 683, 712, 773, 806, 839, 854, 872, 909, 916, 923, 933, 966, 986, 996, 1020, 1027, 1034, 1047, 1056, 1059, 1110, 1119, 1146, 1163, 1200, 1202, 1223, 1227, 1239, 1246, 1289, 1302, 1307, 1324, 1330, 1342, 1361, 1366, 1378, 1407, 1434, 1467, 1488, 1491, 1493, 1502, 1512, 1516, 1592, 1692, 3033, 3042, 3051, 3061, 3067, 3074, 3099, 3109, 3109, 3125, 3135, 3139, 3146, 3148, 3157, 3167, 3233, 3242
Zero-point energy: 7.460 eV
Entropy at 298.15 K (vibrations below 60 cm^-1 counted as 60): 488.3 J/(mol K)
Rotational constants (GHz): 1.216, 0.473, 0.375

31
C=C[C@H]1CCC[C@H]1/N=N/[C@@H]1C[C@@H]1C
H -1.485 1.914 1.219
H 0.680 3.155 -1.654
H -3.366 3.060 -0.039
C -0.385 3.153 -1.885
H 1.966 0.398 0.691
N -0.634 -0.153 0.394
C -0.319 -2.753 1.793
H -0.604 4.034 -2.488
C -0.915 -2.562 0.387
H 3.979 0.349 -0.670
N -1.008 0.679 -0.451
C 2.227 -0.500 0.140
H -0.934 -2.245 2.534
H -0.729 -3.440 -0.233
C -2.590 2.586 -0.621
C -1.486 1.890 0.137
C -0.141 -1.390 -0.211
C 1.292 -1.654 0.286
C -1.213 3.165 -0.628
H -1.062 4.022 0.015
H 1.132 -1.248 2.402
H 1.875 -2.798 2.048
C 1.086 -2.113 1.742
H -1.988 -2.381 0.396
H 1.670 -2.491 -0.307
H -0.283 -3.805 2.067
H -0.207 -1.319 -1.298
H -2.917 2.093 -1.525
C 3.333 -0.515 -0.602
H 3.621 -1.396 -1.162
H -0.595 2.267 -2.478